# Calculated geometry (isolated molecules, Å, at the energy minimum)

30
C15H14S
H -0.8430 1.1549 -1.5568
C 0.2930 1.6557 1.0639
H -0.0773 -0.0057 -3.4384
C -1.6895 -0.4633 -0.4709
C 0.6461 -1.7253 -2.3603
H -2.9866 -2.5384 1.8127
H -0.0116 3.1028 2.6135
H 0.2164 -2.6727 -2.0222
C 1.4188 -1.0696 -1.2508
C -2.8518 -1.7772 1.0601
C 0.7561 -0.0392 -0.7032
C 1.1974 0.8162 0.4068
H -0.6719 -1.9657 0.6850
C -3.8662 -0.9898 0.5991
C -1.6033 -1.4730 0.4475
H -0.7460 1.6661 0.7644
C 2.5331 0.8224 0.8291
H -4.9023 -0.9966 0.8914
H 1.2634 -1.9482 -3.2306
H 2.3539 3.0837 3.3480
C -0.4403 -0.6847 -2.6666
H 3.9815 1.6192 2.1868
C 2.0318 2.4539 2.5309
H 3.2574 0.2019 0.3196
S -3.3060 0.1196 -0.5810
C 2.9452 1.6282 1.8795
H 2.3828 -1.4282 -0.9175
C -0.6095 0.1080 -1.3512
H -1.3780 -1.1205 -3.0061
C 0.7064 2.4654 2.1170

Structure: C1=C(c2ccccc2)[C@H](c2cccs2)CC1

37
C12H21NO2S
C -0.4971 0.1981 3.6088
C 1.2907 -0.4855 1.9794
H -0.4023 -0.9688 -4.7517
C -0.7601 -0.4597 -3.8529
H -0.1893 1.5822 -4.3843
C -1.0865 0.9849 -4.2186
H -0.0353 -1.5402 4.7923
H 1.0476 1.4887 2.7855
H -1.6564 1.0073 -5.1470
H 1.6317 0.2823 3.9250
H 0.9675 1.7716 -2.3814
H -0.7064 0.8142 4.4851
H -0.9902 -2.0399 2.0881
H -1.7047 -1.4833 4.2492
C 0.0155 0.0819 -1.4500
N -0.3340 -2.1762 2.8474
C 0.2586 1.6012 -1.5700
C -0.9921 2.4419 -1.7897
H 1.2676 -0.3501 -3.1231
H 0.3654 -1.7254 -2.5530
C 0.9221 0.4558 3.1114
H 2.3324 -0.3683 1.6834
C 1.0148 -1.9363 2.3561
S -2.1630 1.8130 -3.0222
H 1.2076 -2.5795 1.4996
H -1.5721 2.4942 -0.8679
H -0.7003 3.4571 -2.0555
C 0.2843 -0.6576 -2.7602
H -1.6922 -0.9487 -3.5633
H -1.2128 0.4809 2.8337
C -0.6784 -1.2789 3.9465
H 0.7353 1.9779 -0.6629
H 1.7205 -2.2172 3.1430
H -1.0136 -0.0819 -1.1212
C 0.9224 -0.4533 -0.3656
O 0.4602 -0.1128 0.8526
O 1.9427 -1.0695 -0.5465

Structure: O=C(O[C@H]1CCCNC1)[C@@H]1CCCSCC1

15
C3H7ClO3S
C 2.1313 0.4269 -0.2981
H -2.9124 0.1438 0.4569
O -0.2740 0.6501 -0.0209
C -2.5096 -0.4488 -0.3575
H 2.0754 0.9338 -1.2560
H 2.1362 -0.6469 -0.4514
Cl 3.6692 0.8796 0.4754
C 1.0065 0.8638 0.6153
H -2.5486 0.0866 -1.3007
H 1.0506 1.9333 0.7941
O -0.7168 -1.3571 1.3164
H 1.0344 0.3318 1.5638
H -3.0271 -1.4007 -0.4376
S -0.8370 -0.8349 -0.0045
O -0.2780 -1.5613 -1.0951

Structure: CS(=O)(=O)OCCCl